Conformers of OB(O)[C@@H]1OCC[C@H]1Sc1cnsc1, computed (isolated molecules, atoms numbered as in the SMILES, hydrogens last, machine-learned potential, ±0.4 kJ/mol):

conformer: shape, energy above the lowest (kJ/mol)
1: H15-O1-B2-O3 -179°; O1-B2-O3-H16 -2°; O1-B2-C4-O5 0°; C7-C8-S9-C10 174°; C8-S9-C10-C11 -98°; hydrogen bond O1-H···O5 2.14 Å, 0.00
2: H15-O1-B2-O3 173°; O1-B2-O3-H16 -178°; O1-B2-C4-O5 170°; C7-C8-S9-C10 56°; C8-S9-C10-C11 -91°; hydrogen bond O3-H···O5 2.21 Å, 2.74
3: H15-O1-B2-O3 178°; O1-B2-O3-H16 -1°; O1-B2-C4-O5 8°; C7-C8-S9-C10 -64°; C8-S9-C10-C11 89°; hydrogen bond O1-H···O5 2.12 Å, 6.10
4: H15-O1-B2-O3 2°; O1-B2-O3-H16 2°; O1-B2-C4-O5 49°; C7-C8-S9-C10 63°; C8-S9-C10-C11 -97°, 26.27
5: H15-O1-B2-O3 1°; O1-B2-O3-H16 2°; O1-B2-C4-O5 -144°; C7-C8-S9-C10 -71°; C8-S9-C10-C11 -78°, 31.11